Conformers of CC(=O)[C@@H]1CC[C@@H]2CCC[C@H]21 (computed, isolated molecules, atoms numbered as in the SMILES, hydrogens last, ±0.1 kcal/mol)

conformer  shape             relative energy (kcal/mol)
1          C1-C2-C4-C5 180°  0.00
2          C1-C2-C4-C5 -71°  0.13
3          C1-C2-C4-C5 72°   0.77